## Bond dissociation enthalpies, computed (gas phase, 298.15 K, machine-learned potential, ±2 kJ/mol)

### NCC=Cc1cccc(Br)c1

bond	radicals formed	bond dissociation enthalpy (kJ/mol)
C-N	[NH2] + [CH2]C=Cc1cccc(Br)c1	278
C-C	[CH2]N + [CH]=Cc1cccc(Br)c1	393
C-C	[CH]=CCN + Brc1c[c]ccc1	489
C-Br	NCC=Cc1c[c]ccc1 + [Br]	344
N-H	[NH]CC=Cc1cccc(Br)c1 + [H]	419
C-H	N[CH]C=Cc1cccc(Br)c1 + [H]	305
C-H	NC[C]=Cc1cccc(Br)c1 + [H]	451
C-H	NCC=[C]c1cccc(Br)c1 + [H]	432
C-H	NCC=Cc1[c]ccc(Br)c1 + [H]	472
C-H	NCC=Cc1c[c]cc(Br)c1 + [H]	471
C-H	NCC=Cc1cc[c]c(Br)c1 + [H]	478
C-H	NCC=Cc1[c]c(Br)ccc1 + [H]	475

### N#Cc1ccc(CC(C=O)C2CC2)cc1

bond	radicals formed	bond dissociation enthalpy (kJ/mol)
C-C	[C]#N + O=CC(Cc1cc[c]cc1)C1CC1	562
C-C	N#Cc1cc[c]cc1 + [CH2]C(C=O)C1CC1	437
C-C	[CH2]c1ccc(C#N)cc1 + O=C[CH]C1CC1	268
C-C	N#Cc1ccc(C[CH]C2CC2)cc1 + [CH]=O	337
C-C	N#Cc1ccc(C[CH]C=O)cc1 + [CH]1CC1	374
C-H	N#Cc1[c]cc(CC(C=O)C2CC2)cc1 + [H]	478
C-H	N#Cc1c[c]c(CC(C=O)C2CC2)cc1 + [H]	473
C-H	N#Cc1ccc([CH]C(C=O)C2CC2)cc1 + [H]	368
C-H	N#Cc1ccc(C[C](C=O)C2CC2)cc1 + [H]	358
C-H	N#Cc1ccc(CC([C]=O)C2CC2)cc1 + [H]	375
C-H	N#Cc1ccc(CC(C=O)[C]2CC2)cc1 + [H]	447
C-H	N#Cc1ccc(CC(C=O)C2[CH]C2)cc1 + [H]	454

### NC(=O)C(N)C(=O)OCC(=O)O

bond	radicals formed	bond dissociation enthalpy (kJ/mol)
C-N	[NH2] + NC([C]=O)C(=O)OCC(=O)O	438
C-C	N[C]=O + N[CH]C(=O)OCC(=O)O	296
C-N	NC(=O)[CH]C(=O)OCC(=O)O + [NH2]	343
C-C	N[CH]C(N)=O + O=[C]OCC(=O)O	333
C-O	NC(=O)C(N)[C]=O + [O]CC(=O)O	439
C-O	NC(=O)C(N)C([O])=O + [CH2]C(=O)O	364
C-C	[CH2]OC(=O)C(N)C(N)=O + O=[C]O	390
C-O	NC(=O)C(N)C(=O)OC[C]=O + [OH]	467
N-H	[NH]C(=O)C(N)C(=O)OCC(=O)O + [H]	482
C-H	N[C](C(N)=O)C(=O)OCC(=O)O + [H]	309
N-H	[NH]C(C(N)=O)C(=O)OCC(=O)O + [H]	430
C-H	NC(=O)C(N)C(=O)O[CH]C(=O)O + [H]	404
O-H	NC(=O)C(N)C(=O)OCC([O])=O + [H]	477

### CN(C)c1nc(C(=O)O)co1

bond	radicals formed	bond dissociation enthalpy (kJ/mol)
C-N	[CH3] + C[N]c1nc(C(=O)O)co1	304
C-N	C[N]C + O=C(O)c1co[c]n1	463
C-C	CN(C)c1n[c]co1 + O=[C]O	471
C-O	CN(C)c1nc([C]=O)co1 + [OH]	461
C-H	[CH2]N(C)c1nc(C(=O)O)co1 + [H]	389
O-H	CN(C)c1nc(C([O])=O)co1 + [H]	465
C-H	CN(C)c1nc(C(=O)O)[c]o1 + [H]	516

### NNc1ccnnc1S(=O)(=O)Nc1ccncc1C(F)F

bond	radicals formed	bond dissociation enthalpy (kJ/mol)
N-N	[NH2] + [NH]c1ccnnc1S(=O)(=O)Nc1ccncc1C(F)F	273
C-N	[NH]N + O=S(=O)(Nc1ccncc1C(F)F)c1[c]ccnn1	388
C-S	NNc1[c]nncc1 + O=[S](=O)Nc1ccncc1C(F)F	350
N-S	NNc1ccnnc1[S](=O)=O + [NH]c1ccncc1C(F)F	294
C-N	[NH]S(=O)(=O)c1nnccc1NN + FC(F)c1[c]ccnc1	450
C-C	NNc1ccnnc1S(=O)(=O)Nc1[c]cncc1 + F[CH]F	453
C-F	NNc1ccnnc1S(=O)(=O)Nc1ccncc1[CH]F + [F]	459
N-H	[NH]Nc1ccnnc1S(=O)(=O)Nc1ccncc1C(F)F + [H]	344
N-H	N[N]c1ccnnc1S(=O)(=O)Nc1ccncc1C(F)F + [H]	345
C-H	NNc1[c]cnnc1S(=O)(=O)Nc1ccncc1C(F)F + [H]	479
C-H	NNc1c[c]nnc1S(=O)(=O)Nc1ccncc1C(F)F + [H]	462
N-H	NNc1ccnnc1S(=O)(=O)[N]c1ccncc1C(F)F + [H]	433
C-H	NNc1ccnnc1S(=O)(=O)Nc1[c]cncc1C(F)F + [H]	482
C-H	NNc1ccnnc1S(=O)(=O)Nc1c[c]ncc1C(F)F + [H]	451
C-H	NNc1ccnnc1S(=O)(=O)Nc1ccn[c]c1C(F)F + [H]	453
C-H	NNc1ccnnc1S(=O)(=O)Nc1ccncc1[C](F)F + [H]	406

### COC(=O)C1CN1

bond	radicals formed	bond dissociation enthalpy (kJ/mol)
C-O	[CH3] + [O]C(=O)C1CN1	373
C-O	C[O] + O=[C]C1CN1	425
C-C	CO[C]=O + [CH]1CN1	425
C-H	[CH2]OC(=O)C1CN1 + [H]	417
C-H	COC(=O)[C]1CN1 + [H]	438
C-H	COC(=O)C1[CH]N1 + [H]	440
N-H	COC(=O)C1C[N]1 + [H]	406